Conformers, calculated (gas phase, atoms numbered as in the SMILES, hydrogens last, ±0.1 kcal/mol)

C#CC[C@@H]1CCC=C[C@@H]1B(O)O

conformer: shape, relative energy (kcal/mol)
1: C2-C3-C4-C5 176°; C8-C9-B10-O11 -24°; C9-B10-O11-H24 3°; C9-B10-O12-H25 1°, 0.00
2: C2-C3-C4-C5 -66°; C8-C9-B10-O11 155°; C9-B10-O11-H24 180°; C9-B10-O12-H25 3°, 0.21
3: C2-C3-C4-C5 177°; C8-C9-B10-O11 154°; C9-B10-O11-H24 3°; C9-B10-O12-H25 -180°, 0.23
4: C2-C3-C4-C5 49°; C8-C9-B10-O11 136°; C9-B10-O11-H24 175°; C9-B10-O12-H25 -177°, 5.62
5: C2-C3-C4-C5 -159°; C8-C9-B10-O11 -22°; C9-B10-O11-H24 -177°; C9-B10-O12-H25 175°, 5.80

C#CC[C@@H]1CCC=C[C@@H]1C1CC1

1: C2-C3-C4-C5 -172°; C8-C9-C10-C11 76°, 0.00
2: C2-C3-C4-C5 -54°; C8-C9-C10-C11 159°, 0.23
3: C2-C3-C4-C5 180°; C8-C9-C10-C11 30°, 0.88
4: C2-C3-C4-C5 -67°; C8-C9-C10-C11 31°, 1.33
5: C2-C3-C4-C5 -56°; C8-C9-C10-C11 -30°, 1.37